**Conformers of CSC[C@@H](C)C[C@](C)(CC(F)(F)F)n1ccnc1 (computed, isolated molecules, atoms numbered as in the SMILES, hydrogens last, from a machine-learned potential, ±0.1 kcal/mol)**

{"conformer": "1", "shape": "C1-S2-C3-C4 71°; S2-C3-C4-C5 65°; C3-C4-C6-C7 170°; C4-C6-C7-C8 -51°; C6-C7-C9-C10 77°", "energy_above_the_lowest_kcal_per_mol": 0.00}
{"conformer": "2", "shape": "C1-S2-C3-C4 102°; S2-C3-C4-C5 172°; C3-C4-C6-C7 167°; C4-C6-C7-C8 -55°; C6-C7-C9-C10 68°", "energy_above_the_lowest_kcal_per_mol": 0.07}
{"conformer": "3", "shape": "C1-S2-C3-C4 94°; S2-C3-C4-C5 -63°; C3-C4-C6-C7 174°; C4-C6-C7-C8 -49°; C6-C7-C9-C10 79°", "energy_above_the_lowest_kcal_per_mol": 0.18}
{"conformer": "4", "shape": "C1-S2-C3-C4 100°; S2-C3-C4-C5 173°; C3-C4-C6-C7 170°; C4-C6-C7-C8 -53°; C6-C7-C9-C10 70°", "energy_above_the_lowest_kcal_per_mol": 0.33}
{"conformer": "5", "shape": "C1-S2-C3-C4 74°; S2-C3-C4-C5 65°; C3-C4-C6-C7 170°; C4-C6-C7-C8 -55°; C6-C7-C9-C10 174°", "energy_above_the_lowest_kcal_per_mol": 0.40}